**Calculated proton affinities (gas phase, 298.15 K, from a machine-learned potential, ±2 kJ/mol)**

SC1CCN(C2CC2)CC1

| ion formed | atom | proton affinity (kJ/mol) |
| --- | --- | --- |
| SC1CC[NH+](C2CC2)CC1 | N | 954 |
| [SH2+]C1CCN(C2CC2)CC1 | S | 816 |

SC1CCN(Cc2ccccc2)CC1

| ion formed | atom | proton affinity (kJ/mol) |
| --- | --- | --- |
| SC1CC[NH+](Cc2ccccc2)CC1 | N | 975 |
| [SH2+]C1CCN(Cc2ccccc2)CC1 | S | 818 |

SC1CCN(Cl)CC1

| ion formed | atom | proton affinity (kJ/mol) |
| --- | --- | --- |
| SC1CC[NH+](Cl)CC1 | N | 886 |
| [SH2+]C1CCN(Cl)CC1 | S | 791 |

SC1CCNCC1

| ion formed | atom | proton affinity (kJ/mol) |
| --- | --- | --- |
| SC1CC[NH2+]CC1 | N | 940 |
| [SH2+]C1CCNCC1 | S | 814 |

SN1CCC(C2CC2)CC1

| ion formed | atom | proton affinity (kJ/mol) |
| --- | --- | --- |
| S[NH+]1CCC(C2CC2)CC1 | N | 914 |
| [SH2+]N1CCC(C2CC2)CC1 | S | 812 |

SN1CCC(Cc2ccccc2)CC1

| ion formed | atom | proton affinity (kJ/mol) |
| --- | --- | --- |
| S[NH+]1CCC(Cc2ccccc2)CC1 | N | 916 |
| [SH2+]N1CCC(Cc2ccccc2)CC1 | S | 814 |